Calculated positions (Å) and forces (eV/Å, ±0.009), distorted molecules. Atoms in the order of the SMILES, hydrogens last

CC(=O)O[C@@H](CO)C[SiH3]

Energy above the relaxed shape: 6.05 eV

C1: at (-0.33, -1.48, 2.58); force (-1.75, 0.86, -3.05)
C2: at (0.15, -0.38, 1.53); force (2.39, -2.38, 2.19)
O3: at (0.80, 0.56, 1.84); force (-0.10, 2.66, 1.62)
O4: at (0.26, -0.79, 0.29); force (-3.05, -2.12, -1.63)
C5: at (0.55, 0.10, -0.76); force (3.30, 1.39, -0.14)
C6: at (1.08, -0.83, -1.82); force (-2.36, -0.14, -3.78)
O7: at (2.00, -1.74, -1.47); force (9.71, 13.90, -19.63)
C8: at (-0.53, 0.99, -1.34); force (-0.57, 0.50, 6.08)
Si9: at (-1.27, 2.36, 0.00); force (-8.45, -9.55, -3.93)
H10: at (-1.44, -1.44, 2.41); force (0.77, -0.22, 0.68)
H11: at (-0.06, -2.53, 2.22); force (0.18, 1.46, 0.86)
H12: at (-0.08, -1.11, 3.57); force (0.19, -0.56, -0.21)
H13: at (1.43, 0.75, -0.34); force (-1.39, -0.85, -0.96)
H14: at (0.19, -1.51, -2.24); force (1.11, 2.05, 0.56)
H15: at (1.56, -0.26, -2.72); force (-1.21, -0.72, 1.61)
H16: at (1.80, -2.16, -0.89); force (-7.40, -15.00, 20.98)
H17: at (-1.40, 0.50, -1.56); force (-1.80, -1.34, -1.19)
H18: at (-0.19, 1.66, -2.00); force (1.52, 1.92, -3.25)
H19: at (-1.90, 1.37, 1.22); force (0.67, 1.62, -1.67)
H20: at (-0.46, 3.07, 0.48); force (7.51, 6.83, 4.33)
H21: at (-2.40, 3.07, -0.74); force (0.71, -0.32, 0.53)

Bond to hydrogen, length, relaxed length, force on H away from its neighbour:
C1–H10 1.12 1.09 -0.87
C1–H11 1.14 1.09 -1.57
C1–H12 1.09 1.08 -0.34
C5–H13 1.17 1.09 -1.86
C6–H14 1.20 1.10 -2.19
C6–H15 1.17 1.09 -2.09
O7–H16 0.74 0.96 26.83
C8–H17 1.02 1.10 2.43
C8–H18 1.00 1.10 3.95
Si9–H19 1.69 1.47 -2.40
Si9–H20 1.18 1.47 11.03
Si9–H21 1.53 1.48 -0.93

COC(=O)CN(C)/C=C\N(C)C

Energy above the relaxed shape: 4.66 eV

C1: at (-1.84, -0.93, -3.54); force (1.20, 0.29, -0.73)
O2: at (-0.72, -0.62, -2.72); force (1.53, 1.36, -0.31)
C3: at (-0.70, -1.00, -1.45); force (-1.26, -1.66, 0.17)
O4: at (-1.62, -1.75, -1.02); force (3.05, 2.30, -0.23)
C5: at (0.80, -0.43, -0.77); force (-2.94, -17.66, 1.11)
N6: at (0.78, -1.15, 0.55); force (-0.48, 1.57, 0.81)
C7: at (0.82, -2.62, 0.59); force (7.33, 2.39, -0.86)
C8: at (-0.13, -0.62, 1.52); force (0.39, -4.24, -1.19)
C9: at (-0.45, 0.60, 1.73); force (0.06, 5.13, 1.36)
N10: at (0.20, 1.73, 1.16); force (-1.44, 1.80, -0.61)
C11: at (-0.47, 3.09, 1.52); force (-2.16, -6.16, -3.05)
C12: at (1.64, 1.83, 1.26); force (-2.01, -1.17, 4.85)
H13: at (-1.85, -1.97, -3.64); force (-0.64, -1.72, 0.01)
H14: at (-2.68, -0.55, -3.02); force (-1.26, 0.32, -0.08)
H15: at (-1.64, -0.55, -4.57); force (-0.25, 0.38, 1.04)
H16: at (1.48, -0.88, -1.41); force (1.47, -0.07, -0.97)
H17: at (0.62, 0.42, -0.71); force (-1.99, 14.53, 1.01)
H18: at (-0.02, -3.11, 0.29); force (-2.23, -1.46, -0.73)
H19: at (1.34, -2.91, 1.54); force (-1.37, 0.04, -0.44)
H20: at (1.82, -2.76, -0.11); force (-2.79, -0.55, 1.02)
H21: at (-0.75, -1.35, 2.05); force (0.56, -0.04, -0.22)
H22: at (-1.13, 0.91, 2.53); force (0.01, -0.66, -0.49)
H23: at (0.01, 3.62, 0.83); force (1.64, 3.21, -2.69)
H24: at (-0.23, 3.38, 2.45); force (0.17, 0.95, 3.55)
H25: at (-1.53, 2.94, 1.16); force (1.13, 0.69, 1.26)
H26: at (1.80, 1.94, 2.40); force (0.58, 0.39, -1.39)
H27: at (2.03, 0.88, 1.09); force (1.04, -1.73, -0.82)
H28: at (2.12, 2.57, 0.73); force (0.64, 1.78, -1.37)

Bond to hydrogen, length, relaxed length, force on H away from its neighbour:
C1–H13 1.04 1.09 1.72
C1–H14 1.06 1.09 1.08
C1–H15 1.12 1.08 -0.88
C5–H16 1.04 1.09 1.59
C5–H17 0.87 1.09 14.66
C7–H18 1.02 1.09 2.76
C7–H19 1.12 1.09 -1.02
C7–H20 1.23 1.09 -2.79
C8–H21 1.09 1.08 -0.40
C9–H22 1.09 1.09 -0.55
C11–H23 0.99 1.10 4.37
C11–H24 1.00 1.09 3.61
C11–H25 1.13 1.09 -1.55
C12–H26 1.16 1.10 -1.25
C12–H27 1.04 1.09 2.10
C12–H28 1.03 1.09 2.28

CCC/N=C(\CCC(C)=O)OC

Energy above the relaxed shape: 4.30 eV

C1: at (-3.71, 0.39, -1.00); force (-5.35, 4.54, 0.37)
C2: at (-2.44, 0.77, -0.41); force (-0.30, -0.03, 2.54)
C3: at (-2.19, -0.07, 0.91); force (0.42, -1.60, -2.68)
N4: at (-0.92, 0.33, 1.41); force (-4.91, 3.29, 2.87)
C5: at (0.05, -0.23, 1.09); force (10.10, -2.76, -2.70)
C6: at (0.37, -1.38, 0.14); force (-1.76, -1.76, 1.30)
C7: at (1.58, -1.47, -0.69); force (5.91, 4.47, 5.95)
C8: at (2.03, -0.25, -1.45); force (-6.45, 2.99, -1.90)
C9: at (3.42, 0.02, -1.96); force (-0.39, 2.13, 3.69)
O10: at (0.99, 0.53, -1.75); force (4.80, -2.52, 1.04)
O11: at (1.44, 0.20, 1.49); force (-2.92, -1.06, -0.20)
C12: at (1.38, 1.28, 2.39); force (3.41, -1.71, 0.56)
H13: at (-4.12, 1.11, -1.82); force (1.33, -1.24, 0.82)
H14: at (-4.62, 0.70, -0.24); force (2.05, -1.24, -1.23)
H15: at (-3.92, -0.57, -1.33); force (0.06, -2.23, -0.53)
H16: at (-1.66, 0.61, -1.10); force (1.24, 0.02, -0.53)
H17: at (-2.52, 1.84, -0.11); force (0.49, -0.77, -0.26)
H18: at (-2.97, 0.04, 1.62); force (-0.64, 0.55, 0.68)
H19: at (-2.15, -1.21, 0.69); force (-0.31, 1.74, 0.01)
H20: at (0.26, -2.35, 0.76); force (0.33, 1.21, -0.80)
H21: at (-0.38, -1.46, -0.58); force (-1.72, 0.07, -0.67)
H22: at (1.74, -2.31, -1.16); force (0.26, -4.22, -2.63)
H23: at (2.63, -1.57, 0.22); force (-2.68, 0.21, -2.46)
H24: at (3.94, 0.40, -0.89); force (-0.93, -0.88, -2.93)
H25: at (3.80, -0.95, -2.17); force (1.02, -0.49, -0.75)
H26: at (3.42, 0.86, -2.71); force (0.16, -1.34, 0.73)
H27: at (2.44, 1.45, 2.70); force (-0.93, -0.01, -0.23)
H28: at (1.03, 2.08, 1.89); force (-1.27, 2.98, -1.30)
H29: at (0.82, 1.07, 3.25); force (-1.01, -0.34, 1.26)

Bond to hydrogen, length, relaxed length, force on H away from its neighbour:
C1–H13 1.17 1.09 -1.81
C1–H14 1.23 1.10 -2.60
C1–H15 1.04 1.08 2.22
C2–H16 1.05 1.09 1.26
C2–H17 1.11 1.09 -0.84
C3–H18 1.06 1.09 0.98
C3–H19 1.16 1.09 -1.72
C6–H20 1.16 1.09 -1.48
C6–H21 1.04 1.08 1.69
C7–H22 0.98 1.10 4.94
C7–H23 1.39 1.10 -3.64
C9–H24 1.25 1.09 -3.17
C9–H25 1.06 1.09 0.96
C9–H26 1.13 1.09 -1.49
C12–H27 1.12 1.09 -0.95
C12–H28 1.01 1.08 3.46
C12–H29 1.05 1.09 1.64